Computed enthalpies of isomers (isolated molecules, 298.15 K):

C11H11NO2 (±0.6 kcal/mol):

isomer: enthalpy above the lowest of these (kcal/mol)
C=CCC(=O)c1cccc(C(N)=O)c1: 0.0
COCc1ccc(-c2ccncc2)o1: 28.5
C#CCCCc1ccc([N+](=O)[O-])cc1: 97.6

C8H10F2O2 (±0.2 kcal/mol):

CC(=O)[C@@H]1CC[C@@H](C(F)F)C1=O: 0.0
CC(=O)[C@@H]1CC[C@H](C(F)F)C1=O: 0.0

C11H8F3N3 (±0.7 kcal/mol):

N#CC(N)(C#N)Cc1ccc(C(F)(F)F)cc1: 5.4
N#CC[C@@](N)(C#N)c1ccc(C(F)(F)F)cc1: 0.0

C8H16N2O (±0.2 kcal/mol):

C1CN[C@@H]2COCNC[C@H]2C1: 0.0
C1CN[C@@H]2COCNC[C@@H]2C1: 1.0